Computed conformers (isolated molecules, atoms numbered as in the SMILES, hydrogens last, machine-learned potential, ±0.004 eV):

O=C(CS)SCC1CC1

| conformer | shape | energy above the lowest (eV) |
| --- | --- | --- |
| 1 | O1-C2-C3-S4 -69°; C2-C3-S4-H12 58°; O1-C2-S5-C6 3°; C2-S5-C6-C7 80°; S5-C6-C7-C8 83° | 0.000 |
| 2 | O1-C2-C3-S4 -75°; C2-C3-S4-H12 58°; O1-C2-S5-C6 0°; C2-S5-C6-C7 -97°; S5-C6-C7-C8 81° | 0.000 |
| 3 | O1-C2-C3-S4 65°; C2-C3-S4-H12 -54°; O1-C2-S5-C6 0°; C2-S5-C6-C7 79°; S5-C6-C7-C8 82° | 0.003 |
| 4 | O1-C2-C3-S4 -69°; C2-C3-S4-H12 55°; O1-C2-S5-C6 0°; C2-S5-C6-C7 -179°; S5-C6-C7-C8 -153° | 0.031 |
| 5 | O1-C2-C3-S4 -91°; C2-C3-S4-H12 -67°; O1-C2-S5-C6 3°; C2-S5-C6-C7 180°; S5-C6-C7-C8 -151° | 0.057 |

C#Cc1csc(C(=O)O)c1OC(=O)[C@H]1CO[C@H]2CCCC[C@H]2C1

| conformer | shape | energy above the lowest (eV) |
| --- | --- | --- |
| 1 | S5-C6-C7-O8 1°; C6-C7-O9-H26 -180°; C6-C10-O11-C12 81°; C10-O11-C12-O13 0°; O11-C12-C14-C15 72°; C12 on C14 equatorial; C18 on C17 axial; C21 on C22 equatorial; O16 on C17 equatorial; C23 on C22 axial | 0.000 |
| 2 | S5-C6-C7-O8 -180°; C6-C7-O9-H26 -180°; C6-C10-O11-C12 -75°; C10-O11-C12-O13 -4°; O11-C12-C14-C15 149° | 0.212 |
| 3 | S5-C6-C7-O8 -179°; C6-C7-O9-H26 180°; C6-C10-O11-C12 73°; C10-O11-C12-O13 6°; O11-C12-C14-C15 96° | 0.240 |
| 4 | S5-C6-C7-O8 -178°; C6-C7-O9-H26 -180°; C6-C10-O11-C12 72°; C10-O11-C12-O13 3°; O11-C12-C14-C15 65° | 0.246 |
| 5 | S5-C6-C7-O8 -179°; C6-C7-O9-H26 -179°; C6-C10-O11-C12 -76°; C10-O11-C12-O13 -4°; O11-C12-C14-C15 59° | 0.249 |

C#Cc1csc(C(=O)O)c1OC(=O)[C@H]1CO[C@H]2CCCC[C@@H]2C1

| conformer | shape | energy above the lowest (eV) |
| --- | --- | --- |
| 1 | S5-C6-C7-O8 177°; C6-C7-O9-H26 -180°; C6-C10-O11-C12 -69°; C10-O11-C12-O13 -5°; O11-C12-C14-C15 180° | 0.000 |
| 2 | S5-C6-C7-O8 -180°; C6-C7-O9-H26 -180°; C6-C10-O11-C12 -72°; C10-O11-C12-O13 -7°; O11-C12-C14-C15 69° | 0.005 |
| 3 | S5-C6-C7-O8 179°; C6-C7-O9-H26 -180°; C6-C10-O11-C12 -74°; C10-O11-C12-O13 -3°; O11-C12-C14-C15 152° | 0.015 |
| 4 | S5-C6-C7-O8 -180°; C6-C7-O9-H26 -180°; C6-C10-O11-C12 -109°; C10-O11-C12-O13 4°; O11-C12-C14-C15 -165° | 0.040 |
| 5 | S5-C6-C7-O8 3°; C6-C7-O9-H26 -179°; C6-C10-O11-C12 77°; C10-O11-C12-O13 -1°; O11-C12-C14-C15 -62° | 0.055 |

C#Cc1csc(C(=O)O)c1OC(=O)[C@H]1CO[C@@H]2CCCC[C@@H]2C1

| conformer | shape | energy above the lowest (eV) |
| --- | --- | --- |
| 1 | S5-C6-C7-O8 177°; C6-C7-O9-H26 180°; C6-C10-O11-C12 -68°; C10-O11-C12-O13 -7°; O11-C12-C14-C15 170° | 0.000 |
| 2 | S5-C6-C7-O8 180°; C6-C7-O9-H26 180°; C6-C10-O11-C12 77°; C10-O11-C12-O13 3°; O11-C12-C14-C15 64° | 0.019 |
| 3 | S5-C6-C7-O8 -1°; C6-C7-O9-H26 179°; C6-C10-O11-C12 -79°; C10-O11-C12-O13 -1°; O11-C12-C14-C15 170° | 0.056 |
| 4 | S5-C6-C7-O8 -1°; C6-C7-O9-H26 179°; C6-C10-O11-C12 -79°; C10-O11-C12-O13 2°; O11-C12-C14-C15 -64° | 0.067 |
| 5 | S5-C6-C7-O8 -2°; C6-C7-O9-H26 -179°; C6-C10-O11-C12 104°; C10-O11-C12-O13 -4°; O11-C12-C14-C15 -68° | 0.081 |